**Reaction enthalpies from bond strengths (calculated, gas phase, 298.15 K, bond dissociation enthalpies in kJ/mol, machine-learned potential, ±2 kJ/mol)**

C1CCC(C2CC2)C(C2CC2)C1 + [H][H] -> C1CCC(C2CC2)CC1 + C1CC1
Broken: C-C in C1CCC(C2CC2)C(C2CC2)C1 409, H-H in [H][H] 435
Formed: C-H in C1CCC(C2CC2)CC1 415, C-H in C1CC1 455
ΔH = 844 - 870 = -26 kJ/mol

ClC=COc1ccccc1 + Cl -> ClC=COc1cccc(Cl)c1 + [H][H]
Broken: C-H in ClC=COc1ccccc1 472, Cl-H in Cl 431
Formed: C-Cl in ClC=COc1cccc(Cl)c1 404, H-H in [H][H] 435
ΔH = 903 - 839 = 64 kJ/mol